Geometry (calculated, gas phase, Å, at the energy minimum)

32
C14H18
C 3.154 -0.194 2.137
C -1.265 -2.530 -1.186
C 1.770 0.359 1.968
C 1.471 1.283 0.811
H 0.857 -2.201 -1.477
H -1.174 -2.831 -0.141
H 3.040 1.850 3.001
H -2.562 2.685 -1.449
H 2.365 1.885 0.623
H -1.597 2.950 0.864
C -2.820 0.745 -2.328
H 0.533 2.995 1.817
H -2.055 -3.140 -1.626
C 0.326 2.205 1.104
C -1.654 -1.079 -1.255
H -3.484 1.102 -3.103
C -1.436 1.192 -0.393
C -2.302 1.636 -1.398
H -2.905 -1.299 -2.984
H 0.334 -3.848 -1.843
H 2.401 0.545 4.098
H 1.278 0.708 -0.095
C -0.906 2.165 0.578
C -1.139 -0.172 -0.330
H -0.026 -2.530 -2.964
C -2.494 -0.606 -2.261
H -0.517 -0.544 0.474
H 3.262 -1.202 2.504
C 0.054 -2.797 -1.910
C 2.637 0.851 3.091
H 3.900 0.111 1.417
H 0.955 -0.294 2.257
SMILES: CCc1cccc(/C=C\CC2CC2)c1

33
C13H19N
C 0.323 3.415 1.534
C -0.433 2.392 2.086
H 0.517 4.311 2.106
H -2.159 -3.160 -1.457
C -0.687 1.224 1.357
C 1.104 2.001 -1.911
H 0.591 -1.238 0.972
H 0.301 1.673 -2.573
H -0.040 -2.795 1.525
H 1.288 -2.220 -1.009
C -1.365 -1.162 1.813
H -2.732 -2.417 0.039
C -1.904 -2.954 -0.418
C -0.191 1.124 0.054
H 3.079 1.315 -1.339
H -1.777 -3.916 0.104
H -0.430 0.244 -0.532
C 2.255 1.000 -1.979
C 0.823 3.293 0.240
H 0.122 -2.999 -2.088
H -2.055 -1.796 2.357
H 2.629 0.899 -2.997
N -0.700 -2.143 -0.371
C 0.565 2.151 -0.513
H 1.440 2.973 -2.274
H -2.259 0.508 2.663
H 1.404 4.098 -0.192
C -0.307 -1.857 1.009
C 0.386 -2.831 -1.046
H 1.925 0.018 -1.640
H -0.828 2.489 3.089
C -1.494 0.163 1.975
H 0.612 -3.804 -0.582
SMILES: CCc1cccc(/C=C\CN(C)C)c1

27
C11H15N
C 2.003 0.062 -0.136
H -0.530 1.545 -2.664
H -2.324 0.452 -1.646
H 2.611 -1.419 1.272
N -4.359 -0.873 1.237
C 2.977 -0.469 0.880
H -5.341 -1.111 1.256
H 0.322 -0.925 0.728
H 1.867 2.120 -2.834
H -4.242 -0.597 -0.899
C 3.187 0.514 2.031
H -3.958 -2.221 -0.280
C 0.652 -0.255 -0.056
C 1.526 1.456 -2.052
C -0.280 0.269 -0.959
C -3.785 -1.162 -0.079
H 2.246 0.710 2.542
H -4.287 0.117 1.433
H 3.568 1.465 1.659
H 3.486 1.173 -1.224
C -2.316 -0.893 -0.058
H 3.898 0.122 2.758
C -1.711 -0.052 -0.904
C 2.435 0.924 -1.148
C 0.178 1.132 -1.957
H -1.755 -1.415 0.709
H 3.933 -0.672 0.394
SMILES: CCc1cccc(/C=C/CN)c1

31
C12H16O2S
H 4.456 -1.819 -1.579
H 4.075 1.385 1.096
O -3.189 -2.248 -1.352
S -3.944 -1.095 -0.953
H -3.793 -0.051 -3.007
C 3.453 -1.109 0.212
C -1.871 -0.512 0.713
C -1.212 0.638 0.898
O -5.375 -1.154 -0.898
H 4.237 -0.067 -1.518
H -3.763 -1.365 1.311
H -1.343 -1.445 0.569
C 2.513 -0.017 0.643
C 3.005 1.227 1.048
H 3.008 -2.080 0.435
H -3.841 0.357 0.894
H -4.023 1.141 -1.698
C 1.137 -0.207 0.590
H -2.411 0.389 -1.963
H 2.524 3.212 1.702
H -1.792 1.544 1.051
H 0.758 -1.168 0.266
C -3.487 0.247 -2.007
H 0.082 2.848 1.598
C -3.358 -0.590 0.658
C 0.761 2.049 1.329
H 4.376 -1.041 0.790
C 3.774 -1.024 -1.279
H 2.865 -1.111 -1.873
C 2.135 2.253 1.388
C 0.244 0.813 0.936
SMILES: CCc1cccc(/C=C/CS(C)(=O)=O)c1